**Acidities (computed, gas phase, 298.15 K, ±0.5 kcal/mol)**

**CC(=O)CC(O)S**

| ion formed | atom | deprotonation enthalpy (kcal/mol) |
| --- | --- | --- |
| CC(=O)CC(O)[S-] | S | 339.7 |
| CC(=O)[CH-]C(O)S | C | 347.8 |
| [CH2-]C(=O)CC(O)S | C | 350.6 |

**CC(=O)CC(O)S(C)=O**

| ion formed | atom | deprotonation enthalpy (kcal/mol) |
| --- | --- | --- |
| CC(=O)[CH-]C(O)S(C)=O | C | 343.8 |
| CC(=O)CC([O-])S(C)=O | O | 345.9 |
| [CH2-]C(=O)CC(O)S(C)=O | C | 347.1 |
| [CH2-]S(=O)C(O)CC(C)=O | C | 362.4 |
| CC(=O)C[C-](O)S(C)=O | C | 371.8 |

**CC(=O)CC(O)[N+](=O)[O-]**

| ion formed | atom | deprotonation enthalpy (kcal/mol) |
| --- | --- | --- |
| CC(=O)[CH-]C(O)[N+](=O)[O-] | C | 338.1 |
| CC(=O)C[C-](O)[N+](=O)[O-] | C | 340.5 |
| [CH2-]C(=O)CC(O)[N+](=O)[O-] | C | 343.0 |

**CCC(O)CC(C)=O**

| ion formed | atom | deprotonation enthalpy (kcal/mol) |
| --- | --- | --- |
| [CH2-]C(=O)CC(O)CC | C | 356.1 |
| CCC(O)[CH-]C(C)=O | C | 357.2 |
| CCC([O-])CC(C)=O | O | 366.7 |

**COCC(=O)CC(N)O**

| ion formed | atom | deprotonation enthalpy (kcal/mol) |
| --- | --- | --- |
| CO[CH-]C(=O)CC(N)O | C | 351.6 |
| COCC(=O)[CH-]C(N)O | C | 351.7 |
| COCC(=O)CC(N)[O-] | O | 361.6 |
| COCC(=O)CC([NH-])O | N | 375.3 |

**COCC(O)CC(C)=O**

| ion formed | atom | deprotonation enthalpy (kcal/mol) |
| --- | --- | --- |
| [CH2-]C(=O)CC(O)COC | C | 355.4 |
| COCC(O)[CH-]C(C)=O | C | 356.9 |
| COCC([O-])CC(C)=O | O | 363.5 |